**Bond lengths and angles of CC(=O)Nc1ccc(Cl)nc1 (calculated, gas phase, atoms numbered as in the SMILES, hydrogens last)**

| bond | length (Å) |
| --- | --- |
| C1-C2 | 1.509 |
| C2=O3 | 1.214 |
| C2-N4 | 1.373 |
| N4-C5 | 1.401 |
| C5:C6 | 1.396 |
| C6:C7 | 1.386 |
| C7:C8 | 1.389 |
| C8-Cl9 | 1.732 |
| C8:N10 | 1.319 |
| N10:C11 | 1.331 |
| C11:C5 | 1.394 |
| C1-H12 | 1.089 |
| C1-H13 | 1.089 |
| C1-H14 | 1.084 |
| N4-H15 | 1.005 |
| C6-H16 | 1.076 |
| C7-H17 | 1.079 |
| C11-H18 | 1.085 |

| angle | value (degrees) |
| --- | --- |
| C1-C2-O3 | 122.7 |
| C1-C2-N4 | 113.9 |
| O3-C2-N4 | 123.4 |
| C2-N4-C5 | 128.0 |
| N4-C5-C6 | 124.5 |
| N4-C5-C11 | 117.5 |
| C6-C5-C11 | 118.0 |
| C5-C6-C7 | 118.2 |
| C6-C7-C8 | 118.7 |
| C7-C8-Cl9 | 119.1 |
| C7-C8-N10 | 124.1 |
| Cl9-C8-N10 | 116.8 |
| C8-N10-C11 | 117.1 |
| N10-C11-C5 | 124.0 |